Conformers (calculated, gas phase, atoms numbered as in the SMILES, hydrogens last, machine-learned potential, ±0.4 kJ/mol)

O=C1N[C@H](c2ccccc2)[C@@H]1C(F)F

conformer: shape | relative energy (kJ/mol)
1: N3-C4-C5-C6 163°; C4-C11-C12-F13 -170° | 0.0
2: N3-C4-C5-C6 164°; C4-C11-C12-F13 69° | 2.9
3: N3-C4-C5-C6 -20°; C4-C11-C12-F13 -68° | 4.2

COC(=O)[C@H]1C[C@@H](N(C)C)C(=O)O1

1: C1-O2-C3-O4 1°; O2-C3-C5-C6 -84°; C6-C7-N8-C9 -161° | 0.0
2: C1-O2-C3-O4 -1°; O2-C3-C5-C6 -154°; C6-C7-N8-C9 71° | 3.1
3: C1-O2-C3-O4 1°; O2-C3-C5-C6 86°; C6-C7-N8-C9 -175° | 3.4
4: C1-O2-C3-O4 1°; O2-C3-C5-C6 -87°; C6-C7-N8-C9 59° | 4.5
5: C1-O2-C3-O4 -1°; O2-C3-C5-C6 -148°; C6-C7-N8-C9 -175° | 4.6

CC(=O)N[C@H]1C[C@H]2[C@@H](N)C[C@@H](Oc3noc(NN)n3)CC[C@@H]2N1

1: C1-C2-N4-C5 -179°; C2-N4-C5-C6 86°; C7-C8-N9-H33 58°; C10-C11-O12-C13 -162°; C11-O12-C13-N14 -169° | 0.0
2: C1-C2-N4-C5 170°; C2-N4-C5-C6 153°; C7-C8-N9-H33 161°; C10-C11-O12-C13 -154°; C11-O12-C13-N14 0° | 0.5
3: C1-C2-N4-C5 175°; C2-N4-C5-C6 70°; C7-C8-N9-H33 162°; C10-C11-O12-C13 -161°; C11-O12-C13-N14 -163° | 1.9
4: C1-C2-N4-C5 175°; C2-N4-C5-C6 70°; C7-C8-N9-H33 162°; C10-C11-O12-C13 -157°; C11-O12-C13-N14 -167° | 4.4
5: C1-C2-N4-C5 -11°; C2-N4-C5-C6 159°; C7-C8-N9-H33 156°; C10-C11-O12-C13 -160°; C11-O12-C13-N14 -165° | 14.2